## Isomers, calculated (gas phase, 298.15 K)

### C15H24F3NO3S (±4 kJ/mol)

| isomer | ΔH relative to the lowest isomer listed (kJ/mol) |
| --- | --- |
| C=C(C(C)C)[C@@H]1C[C@@]2(C(F)(F)F)CCCO[C@H]2C[C@H]1S(N)(=O)=O | 0.0 |
| FC(F)(F)O[C@@H]1CC[C@@H]2OCNCC[C@@]23SCCCC[C@H]3CO1 | 85.6 |

### C11H15P (±0.9 kJ/mol)

| isomer | ΔH relative to the lowest isomer listed (kJ/mol) |
| --- | --- |
| Cc1cccc(/C=C/P(C)C)c1 | 0.0 |
| Cc1cccc(/C=C\P(C)C)c1 | 9.1 |

### C17H24ClNO4 (±1.4 kJ/mol)

| isomer | ΔH relative to the lowest isomer listed (kJ/mol) |
| --- | --- |
| CO[C@@H]1C[C@@H](Cl)CC[C@@H](C[C@@H](C(=O)O)c2cnccc2CO)C1 | 0.0 |
| CO[C@@H]1C[C@H](Cl)CC[C@@H](C[C@H](C(=O)O)c2cnccc2CO)C1 | 3.4 |
| CO[C@@H]1C[C@@H](Cl)CC[C@H](C[C@H](C(=O)O)c2cnccc2CO)C1 | 7.7 |
| CO[C@@H]1C[C@@H](Cl)CC[C@H](C[C@@H](C(=O)O)c2cnccc2CO)C1 | 8.9 |

### C7H14N2O (±0.8 kJ/mol)

| isomer | ΔH relative to the lowest isomer listed (kJ/mol) |
| --- | --- |
| CC(=O)N[C@@H]1CCC[C@@H]1N | 0.0 |
| CC(=O)N[C@@H]1CCC[C@H]1N | 1.5 |

### C12H8N2O (±1 kJ/mol)

| isomer | ΔH relative to the lowest isomer listed (kJ/mol) |
| --- | --- |
| C#Cc1ccnc2cc(/C=N/O)ccc12 | 0.0 |
| C#Cc1ccnc2cc(/C=N\O)ccc12 | 12.3 |

### C12H13NO (±3 kJ/mol)

| isomer | ΔH relative to the lowest isomer listed (kJ/mol) |
| --- | --- |
| CC(=O)CCCc1ccc(C#N)cc1 | 0.0 |
| CC(=O)[C@@H](C#N)Cc1ccc(C)cc1 | 4.4 |
| CC(=O)/C=C/C=N/c1ccc(C)cc1 | 73.1 |
| C=C[C@@H](CO)Cc1ccc(C#N)cc1 | 80.7 |
| C#CCNC(=O)c1cccc(CC)c1 | 122.0 |
| C=CCCOCc1ccc(C#N)cc1 | 123.8 |
| C#C[C@@H](CC=O)Cc1ccc(N)cc1 | 174.1 |
| C#Cc1cccc(C(=O)CN(C)C)c1 | 213.8 |